Computed isomers (isolated molecules, 298.15 K)

C9H16O3 (±0.01 eV)

isomer: ΔH relative to the lowest isomer listed (eV)
- CC(=O)O[C@H]1CCCC[C@@H]1CO: 0.000
- CC(=O)O[C@H]1CCCC[C@H]1CO: 0.185

C10H10FNO2 (±0.03 eV)

- NC(=O)C[C@H](C=O)c1ccc(F)cc1: 0.000
- CC(=O)Nc1cccc(C(=O)CF)c1: 0.113
- O=C(CCF)C(=O)Cc1ccncc1: 0.967
- O=C1N[C@H](Oc2ccccc2)[C@H]1CF: 0.999